Conformers of CN(/C=C\C(C)(C)C)C[SiH3] (calculated, gas phase, atoms numbered as in the SMILES, hydrogens last, from a machine-learned potential, ±0.1 kcal/mol)

conformer,shape,relative energy (kcal/mol)
1,C1-N2-C3-C4 89°; C3-C4-C5-C6 136°; C1-N2-C9-Si10 -171°,0.00
2,C1-N2-C3-C4 -148°; C3-C4-C5-C6 15°; C1-N2-C9-Si10 70°,0.60
3,C1-N2-C3-C4 86°; C3-C4-C5-C6 18°; C1-N2-C9-Si10 -77°,0.65
4,C1-N2-C3-C4 -87°; C3-C4-C5-C6 106°; C1-N2-C9-Si10 80°,0.66
5,C1-N2-C3-C4 151°; C3-C4-C5-C6 106°; C1-N2-C9-Si10 59°,1.89